# Proton affinities, calculated (gas phase, 298.15 K, ±0.018 eV)

## O=CC1CS1

ion formed: atom; proton affinity (eV)
[OH+]=CC1CS1: O; 8.332
O=CC1C[SH+]1: S; 8.181

## O=[N+]([O-])C1CS1

O=[N+]([O-])C1C[SH+]1: S; 7.673

## OB(O)C1CS1

OB(O)C1C[SH+]1: S; 8.620
OB([OH2+])C1CS1: O; 7.997

## OC1CS1

OC1C[SH+]1: S; 8.580
[OH2+]C1CS1: O; 7.641

## OCCC1CS1

OCCC1C[SH+]1: S; 8.812
[OH2+]CCC1CS1: O; 8.749

## c1ccc(C2CS2)cc1

c1ccc(C2C[SH+]2)cc1: S; 8.800

## C#CCC1CSCS1

C#CCC1CSC[SH+]1: S; 8.700
C#CCC1C[SH+]CS1: S; 8.662